Computed bonds broken and formed (gas phase, 298.15 K, bond dissociation enthalpies in kJ/mol, ±2 kJ/mol)

C=CCCC(=S)OCCCl + O -> C=CCO + CC(=S)OCCCl: ΔH 55 kJ/mol
  broken: C-C in C=CCCC(=S)OCCCl 273, O-H in O 496
  formed: C-O in C=CCO 331, C-H in CC(=S)OCCCl 383